## Calculated reaction thermochemistry (gas phase, 298.15 K, from a machine-learned potential, ±2 kJ/mol)

reaction,type,ΔH (kJ/mol),Gibbs energy of reaction (kJ/mol)
CN(C)CCN=[N+]=[N-] + C ⇌ CCN=[N+]=[N-] + CN(C)C,exchange of groups with methane,16,9
CN(C)CCN=[N+]=[N-] + C ⇌ CCN(C)C + CN=[N+]=[N-],exchange of groups with methane,21,11
CN(C)CCN=[N+]=[N-] + ClCl ⇌ CN(C)CC(Cl)N=[N+]=[N-] + Cl,chlorination of a saturated carbon,-121,-119
CN(C)CCN=[N+]=[N-] + ClCl ⇌ CN(CCl)CCN=[N+]=[N-] + Cl,chlorination of a saturated carbon,-144,-142